Bond lengths and angles, computed (isolated molecules, atoms numbered as in the SMILES, hydrogens last):

**C=C(C(=O)OC)[C@@H]1CN[C@@H]2C[C@H]3CCCCC[C@H]3N[C@H]2C1**

bond,length (Å)
C1=C2,1.337
C2-C3,1.494
C3=O4,1.209
C3-O5,1.342
O5-C6,1.431
C2-C7,1.504
C7-C8,1.535
C8-N9,1.466
N9-C10,1.467
C10-C11,1.523
C11-C12,1.531
C12-C13,1.534
C13-C14,1.526
C14-C15,1.532
C15-C16,1.530
C16-C17,1.528
C17-C18,1.525
C18-N19,1.462
N19-C20,1.459
C20-C21,1.537
C21-C7,1.528
C20-C10,1.522
C18-C12,1.538
C1-H22,1.079
C1-H23,1.079
C6-H24,1.084
C6-H25,1.087
C6-H26,1.087
C7-H27,1.092
C8-H28,1.095
C8-H29,1.088
N9-H30,1.010
C10-H31,1.099
C11-H32,1.093
C11-H33,1.093
C12-H34,1.095
C13-H35,1.090
C13-H36,1.093
C14-H37,1.092
C14-H38,1.093
C15-H39,1.093
C15-H40,1.091
C16-H41,1.092
C16-H42,1.092
C17-H43,1.095
C17-H44,1.094
C18-H45,1.103
N19-H46,1.013
C20-H47,1.103
C21-H48,1.091
C21-H49,1.091

angle,value (degrees)
C1-C2-C3,119.8
C1-C2-C7,126.2
C3-C2-C7,114.0
C2-C3-O4,123.6
C2-C3-O5,113.7
O4-C3-O5,122.8
C3-O5-C6,114.2
C2-C7-C8,111.0
C2-C7-C21,115.1
C8-C7-C21,108.1
C7-C8-N9,112.3
C8-N9-C10,114.6
N9-C10-C11,109.6
N9-C10-C20,108.7

**C=C(C(=O)OC)[C@@H]1CNC[C@@H]2N[C@@H](NC(=O)Nc3ccco3)C[C@@H]21**

bond,length (Å)
C1=C2,1.337
C2-C3,1.492
C3=O4,1.210
C3-O5,1.339
O5-C6,1.432
C2-C7,1.505
C7-C8,1.521
C8-N9,1.457
N9-C10,1.455
C10-C11,1.526
C11-N12,1.472
N12-C13,1.452
C13-N14,1.465
N14-C15,1.366
C15=O16,1.215
C15-N17,1.397
N17-C18,1.387
C18:C19,1.356
C19:C20,1.432
C20:C21,1.356
C21:O22,1.360
C13-C23,1.530
C23-C24,1.529
C24-C7,1.539
C24-C11,1.537
O22:C18,1.373
C1-H25,1.079
C1-H26,1.080
C6-H27,1.087
C6-H28,1.087
C6-H29,1.084
C7-H30,1.093
C8-H31,1.101
C8-H32,1.090
N9-H33,1.010
C10-H34,1.100
C10-H35,1.090
C11-H36,1.091
N12-H37,1.008
C13-H38,1.086
N14-H39,1.007
N17-H40,1.007
C19-H41,1.075
C20-H42,1.075
C21-H43,1.075
C23-H44,1.088
C23-H45,1.092
C24-H46,1.093

angle,value (degrees)
C1-C2-C3,119.8
C1-C2-C7,125.4
C3-C2-C7,114.8
C2-C3-O4,123.6
C2-C3-O5,113.3
O4-C3-O5,123.1
C3-O5-C6,114.6
C2-C7-C8,113.8
C2-C7-C24,110.3
C8-C7-C24,111.7
C7-C8-N9,108.3
C8-N9-C10,109.7
N9-C10-C11,109.8
C10-C11-N12,109.3

**C=C(C(=O)OC)[C@@H]1CNC[C@@H]2N[C@@H](NC(=O)Nc3ccco3)C[C@H]21**

bond,length (Å)
C1=C2,1.338
C2-C3,1.492
C3=O4,1.210
C3-O5,1.341
O5-C6,1.432
C2-C7,1.506
C7-C8,1.547
C8-N9,1.459
N9-C10,1.462
C10-C11,1.514
C11-N12,1.465
N12-C13,1.479
C13-N14,1.454
N14-C15,1.390
C15=O16,1.216
C15-N17,1.368
N17-C18,1.381
C18:C19,1.357
C19:C20,1.437
C20:C21,1.351
C21:O22,1.372
C13-C23,1.554
C23-C24,1.526
C24-C7,1.522
C24-C11,1.523
O22:C18,1.355
C1-H25,1.081
C1-H26,1.079
C6-H27,1.086
C6-H28,1.087
C6-H29,1.084
C7-H30,1.097
C8-H31,1.090
C8-H32,1.091
N9-H33,1.012
C10-H34,1.095
C10-H35,1.089
C11-H36,1.096
N12-H37,1.016
C13-H38,1.093
N14-H39,1.007
N17-H40,1.016
C19-H41,1.072
C20-H42,1.075
C21-H43,1.073
C23-H44,1.092
C23-H45,1.088
C24-H46,1.094

angle,value (degrees)
C1-C2-C3,120.0
C1-C2-C7,122.0
C3-C2-C7,118.0
C2-C3-O4,124.1
C2-C3-O5,113.2
O4-C3-O5,122.7
C3-O5-C6,114.3
C2-C7-C8,112.9
C2-C7-C24,114.9
C8-C7-C24,106.7
C7-C8-N9,114.5
C8-N9-C10,113.8
N9-C10-C11,110.4
C10-C11-N12,117.5

**C=C(C(=O)OC)[C@@H]1CNC[C@@H]2N[C@H](NC(=O)Nc3ccco3)C[C@H]21**

bond,length (Å)
C1=C2,1.337
C2-C3,1.493
C3=O4,1.208
C3-O5,1.341
O5-C6,1.432
C2-C7,1.504
C7-C8,1.537
C8-N9,1.460
N9-C10,1.463
C10-C11,1.517
C11-N12,1.462
N12-C13,1.468
C13-N14,1.457
N14-C15,1.353
C15=O16,1.218
C15-N17,1.398
N17-C18,1.385
C18:C19,1.357
C19:C20,1.431
C20:C21,1.355
C21:O22,1.358
C13-C23,1.536
C23-C24,1.522
C24-C7,1.526
C24-C11,1.519
O22:C18,1.369
C1-H25,1.079
C1-H26,1.080
C6-H27,1.086
C6-H28,1.084
C6-H29,1.087
C7-H30,1.094
C8-H31,1.093
C8-H32,1.090
N9-H33,1.012
C10-H34,1.093
C10-H35,1.090
C11-H36,1.101
N12-H37,1.009
C13-H38,1.090
N14-H39,1.006
N17-H40,1.007
C19-H41,1.075
C20-H42,1.075
C21-H43,1.074
C23-H44,1.091
C23-H45,1.088
C24-H46,1.098

angle,value (degrees)
C1-C2-C3,120.0
C1-C2-C7,125.3
C3-C2-C7,114.8
C2-C3-O4,123.6
C2-C3-O5,113.4
O4-C3-O5,123.0
C3-O5-C6,114.2
C2-C7-C8,113.8
C2-C7-C24,111.8
C8-C7-C24,106.7
C7-C8-N9,114.6
C8-N9-C10,113.1
N9-C10-C11,110.7
C10-C11-N12,116.4

**C=C(C(=O)OC)[C@@H]1CNC[C@H]2N[C@@H](NC(=O)Nc3ccco3)C[C@@H]21**

bond,length (Å)
C1=C2,1.338
C2-C3,1.492
C3=O4,1.208
C3-O5,1.343
O5-C6,1.431
C2-C7,1.508
C7-C8,1.534
C8-N9,1.464
N9-C10,1.462
C10-C11,1.513
C11-N12,1.463
N12-C13,1.468
C13-N14,1.459
N14-C15,1.354
C15=O16,1.218
C15-N17,1.398
N17-C18,1.385
C18:C19,1.356
C19:C20,1.433
C20:C21,1.352
C21:O22,1.366
C13-C23,1.536
C23-C24,1.522
C24-C7,1.532
C24-C11,1.519
O22:C18,1.364
C1-H25,1.079
C1-H26,1.080
C6-H27,1.084
C6-H28,1.087
C6-H29,1.087
C7-H30,1.091
C8-H31,1.100
C8-H32,1.090
N9-H33,1.010
C10-H34,1.100
C10-H35,1.090
C11-H36,1.098
N12-H37,1.009
C13-H38,1.090
N14-H39,1.006
N17-H40,1.005
C19-H41,1.075
C20-H42,1.075
C21-H43,1.073
C23-H44,1.086
C23-H45,1.093
C24-H46,1.097

angle,value (degrees)
C1-C2-C3,120.3
C1-C2-C7,125.6
C3-C2-C7,114.1
C2-C3-O4,123.8
C2-C3-O5,113.4
O4-C3-O5,122.8
C3-O5-C6,114.2
C2-C7-C8,115.2
C2-C7-C24,112.9
C8-C7-C24,107.0
C7-C8-N9,112.6
C8-N9-C10,112.7
N9-C10-C11,106.1
C10-C11-N12,115.9

**C=C(C(=O)Oc1cccc2ncccc12)C1CCCC1**

bond,length (Å)
C1=C2,1.338
C2-C3,1.489
C3=O4,1.202
C3-O5,1.364
O5-C6,1.392
C6:C7,1.364
C7:C8,1.413
C8:C9,1.370
C9:C10,1.416
C10:N11,1.364
N11:C12,1.313
C12:C13,1.414
C13:C14,1.368
C14:C15,1.412
C2-C16,1.502
C16-C17,1.544
C17-C18,1.526
C18-C19,1.527
C19-C20,1.534
C15:C6,1.414
C20-C16,1.556
C15:C10,1.417
C1-H21,1.079
C1-H22,1.081
C7-H23,1.080
C8-H24,1.080
C9-H25,1.080
C12-H26,1.083
C13-H27,1.080
C14-H28,1.081
C16-H29,1.091
C17-H30,1.090
C17-H31,1.090
C18-H32,1.093
C18-H33,1.089
C19-H34,1.090
C19-H35,1.089
C20-H36,1.090
C20-H37,1.088

angle,value (degrees)
C1-C2-C3,120.2
C1-C2-C16,123.0
C3-C2-C16,116.8
C2-C3-O4,124.8
C2-C3-O5,112.5
O4-C3-O5,122.7
C3-O5-C6,115.9
O5-C6-C7,119.6
O5-C6-C15,118.4
C7-C6-C15,121.9
C6-C7-C8,119.4
C7-C8-C9,120.8
C8-C9-C10,120.2
C9-C10-N11,118.1